**Calculated electron affinities of radicals (isolated molecules, 298.15 K, machine-learned potential, ±2 kJ/mol)**

radical: anion; electron affinity (kJ/mol)
[C]#CCC(=O)C=C: [C-]#CCC(=O)C=C; 317.1
C#C[CH]C(=O)C=C: C#C[CH-]C(=O)C=C; 218.1
[C]#CCC(=O)C=CCF: [C-]#CCC(=O)C=CCF; 325.7
C#C[CH]C(=O)C=CCF: C#C[CH-]C(=O)C=CCF; 237.0
[C]#CCC=CC(=O)CN: [C-]#CCC=CC(=O)CN; 317.3
C#CCC=CC(=O)[CH]N: C#CCC=CC(=O)[CH-]N; 140.9
C#CCC=CC(=O)C[NH]: C#CCC=CC(=O)C[NH-]; 143.4
[C]#CCC=CC(=O)CO: [C-]#CCC=CC(=O)CO; 327.3
C#CCC=CC(=O)[CH]O: C#CCC=CC(=O)[CH-]O; 173.1
C#CCC=CC(=O)C[O]: C#CCC=CC(=O)C[O-]; 231.2
[C]#CCCC(=O)C=C: [C-]#CCCC(=O)C=C; 302.8
C#CC[CH]C(=O)C=C: C#CC[CH-]C(=O)C=C; 209.9
C=CC(=O)[CH]Br: C=CC(=O)[CH-]Br; 215.0
C=CC(=O)[CH]C(=O)O: C=CC(=O)[CH-]C(=O)O; 326.4
C=CC(=O)CC([O])=O: C=CC(=O)CC(=O)[O-]; 369.6
C=CC(=O)[CH]C(N)=O: C=CC(=O)[CH-]C(N)=O; 286.8
C=CC(=O)CC([NH])=O: C=CC(=O)CC([NH-])=O; 309.6
C=CC(=O)[CH]C1CCC1: C=CC(=O)[CH-]C1CCC1; 190.7
C=CC(=O)[CH]CC(=O)O: C=CC(=O)[CH-]CC(=O)O; 293.5
C=CC(=O)C[CH]C(=O)O: C=CC(=O)C[CH-]C(=O)O; 214.5
C=CC(=O)CCC([O])=O: C=CC(=O)CCC(=O)[O-]; 356.9
C=CC(=O)[CH]CC(C)=O: C=CC(=O)[CH-]CC(C)=O; 230.0
C=CC(=O)C[CH]C(C)=O: C=CC(=O)C[CH-]C(C)=O; 218.6
[CH2]C(=O)CCC(=O)C=C: C=CC(=O)CCC([CH2-])=O; 206.4